Conformers, computed (isolated molecules, atoms numbered as in the SMILES, hydrogens last, ±0.004 eV)

C=C(C)CC(=O)O[C@H](C)CC(F)F

conformer	shape	energy above the lowest (eV)
1	C1-C2-C4-C5 -113°; C2-C4-C5-O6 -99°; C4-C5-O7-C8 -173°; C5-O7-C8-C9 -85°; O7-C8-C10-C11 -60°	0.000
2	C1-C2-C4-C5 115°; C2-C4-C5-O6 -10°; C4-C5-O7-C8 -179°; C5-O7-C8-C9 -146°; O7-C8-C10-C11 -63°	0.039
3	C1-C2-C4-C5 -114°; C2-C4-C5-O6 12°; C4-C5-O7-C8 -174°; C5-O7-C8-C9 -146°; O7-C8-C10-C11 -62°	0.047
4	C1-C2-C4-C5 -102°; C2-C4-C5-O6 -80°; C4-C5-O7-C8 -175°; C5-O7-C8-C9 -161°; O7-C8-C10-C11 -148°	0.068
5	C1-C2-C4-C5 -114°; C2-C4-C5-O6 6°; C4-C5-O7-C8 -179°; C5-O7-C8-C9 -81°; O7-C8-C10-C11 60°	0.081

C=C(C)CC(=O)O[C@H](C)CCN

conformer	shape	energy above the lowest (eV)
1	C1-C2-C4-C5 -111°; C2-C4-C5-O6 -82°; C4-C5-O7-C8 -174°; C5-O7-C8-C9 -139°; O7-C8-C10-C11 -65°; hydrogen bond N12-H···O6 2.21 Å	0.000
2	C1-C2-C4-C5 100°; C2-C4-C5-O6 -99°; C4-C5-O7-C8 -176°; C5-O7-C8-C9 -138°; O7-C8-C10-C11 -63°; hydrogen bond N12-H···O6 2.25 Å	0.053
3	C1-C2-C4-C5 -118°; C2-C4-C5-O6 -106°; C4-C5-O7-C8 -180°; C5-O7-C8-C9 -154°; O7-C8-C10-C11 64°	0.080
4	C1-C2-C4-C5 117°; C2-C4-C5-O6 -76°; C4-C5-O7-C8 -179°; C5-O7-C8-C9 -86°; O7-C8-C10-C11 -58°	0.101
5	C1-C2-C4-C5 114°; C2-C4-C5-O6 -2°; C4-C5-O7-C8 180°; C5-O7-C8-C9 -81°; O7-C8-C10-C11 -64°	0.107

C=C(C)CC(=O)O[C@H](C)CCOC

conformer	shape	energy above the lowest (eV)
1	C1-C2-C4-C5 -118°; C2-C4-C5-O6 -100°; C4-C5-O7-C8 -170°; C5-O7-C8-C9 -89°; O7-C8-C10-C11 -55°	0.000
2	C1-C2-C4-C5 123°; C2-C4-C5-O6 -74°; C4-C5-O7-C8 -174°; C5-O7-C8-C9 -81°; O7-C8-C10-C11 -58°	0.034
3	C1-C2-C4-C5 -115°; C2-C4-C5-O6 5°; C4-C5-O7-C8 -179°; C5-O7-C8-C9 -159°; O7-C8-C10-C11 -155°	0.087
4	C1-C2-C4-C5 109°; C2-C4-C5-O6 -91°; C4-C5-O7-C8 -175°; C5-O7-C8-C9 -158°; O7-C8-C10-C11 -166°	0.103
5	C1-C2-C4-C5 -116°; C2-C4-C5-O6 14°; C4-C5-O7-C8 -176°; C5-O7-C8-C9 -82°; O7-C8-C10-C11 -60°	0.106